## Computed reaction enthalpies from bond strengths (isolated molecules, 298.15 K, bond dissociation enthalpies in kJ/mol, from a machine-learned potential, ±2 kJ/mol)

CC(=O)Nc1cnccc1Cl + ClCl -> O=C(CCl)Nc1cnccc1Cl + Cl; broken C-H in CC(=O)Nc1cnccc1Cl 410.0, Cl-Cl in ClCl 242.0; formed C-Cl in O=C(CCl)Nc1cnccc1Cl 331.2, H-Cl in Cl 431.1; ΔH 652.0 - 762.3 = -110.3 kJ/mol

CC(=O)Nc1cnccc1N(C)C + [H][H] -> CN(C)c1ccncc1 + CC(N)=O; broken C-N in CC(=O)Nc1cnccc1N(C)C 446.3, H-H in [H][H] 435.4; formed C-H in CN(C)c1ccncc1 468.4, N-H in CC(N)=O 466.9; ΔH 881.7 - 935.3 = -53.6 kJ/mol